# Calculated deprotonation enthalpies (gas phase, 298.15 K, from a machine-learned potential, ±0.02 eV)

## C=CC1(B(O)OCCO)CCCC(NN)C1

ion formed: atom; deprotonation enthalpy (eV)
C=CC1(B([O-])OCCO)CCCC(NN)C1: O; 14.508
C=CC1(B(O)OCCO)CCCC(N[NH-])C1: N; 16.853

## CC(=O)Nc1ccc(C2CC2)nc1

CC(=O)[N-]c1ccc(C2CC2)nc1: N; 14.942
[CH2-]C(=O)Nc1ccc(C2CC2)nc1: C; 15.821

## CS(=O)(=O)C(=O)C=CC(O)c1ccccc1

[CH2-]S(=O)(=O)C(=O)C=CC(O)c1ccccc1: C; 15.357

## CCOC(=O)C(N)C(C)(C)C

CCOC(=O)[C-](N)C(C)(C)C: C; 16.147
CCOC(=O)C([NH-])C(C)(C)C: N; 16.688

## CCc1c[nH]c(C2CC2)n1

CCc1c[n-]c(C2CC2)n1: N; 15.152